Vibrations of C/C(=C\CF)c1ccncc1, C9H10FN, computed (isolated molecules, harmonic):

Frequencies (harmonic, cm-1): 28, 46, 82, 124, 176, 197, 314, 338, 372, 386, 441, 529, 580, 595, 678, 755, 758, 830, 879, 883, 958, 981, 1004, 1009, 1014, 1035, 1062, 1088, 1099, 1118, 1160, 1246, 1252, 1265, 1313, 1350, 1368, 1417, 1425, 1445, 1492, 1497, 1522, 1532, 1596, 1644, 1710, 3048, 3060, 3106, 3131, 3161, 3166, 3173, 3175, 3203, 3210
Zero-point energy: 4.651 eV
Entropy at 298.15 K (vibrations below 60 cm^-1 counted as 60): 423.9 J/(mol K)
Rotational constants (GHz): 2.573, 0.541, 0.482